Calculated forces (±0.009 eV/Å), one bond to hydrogen stretched or pressed. Atoms in the order of the SMILES, hydrogens last

| molecule | bond | relaxed length (Å) | length (Å) | force on H, away from its neighbour (eV/Å) | energy above the relaxed shape (eV) |
| --- | --- | --- | --- | --- | --- |
| C=C(C)C(=O)/C=C/[C@@H](O)F | O9–H19 | 0.96 | 0.88 | 5.17 | 0.18 |